Conformers (computed, isolated molecules, atoms numbered as in the SMILES, hydrogens last, machine-learned potential, ±0.1 kcal/mol)

**CC(=O)N[C@]1([Si](C)(C)CN(N)CN)OCO[C@@H]2CCC[C@@H]21**

conformer,shape,ΔE (kcal/mol)
1,C1-C2-N4-C5 -175°; C2-N4-C5-Si6 -85°; N4-C5-Si6-C7 -75°; C5-Si6-C9-N10 65°; Si6-C9-N10-N11 61°; N4 on C5 equatorial; Si6 on C5 axial; C18 on C17 equatorial; C20 on C21 axial,0.00
2,C1-C2-N4-C5 172°; C2-N4-C5-Si6 -49°; N4-C5-Si6-C7 -137°; C5-Si6-C9-N10 -17°; Si6-C9-N10-N11 176°; hydrogen bond N4-H···N13 2.30 Å,1.97
3,C1-C2-N4-C5 169°; C2-N4-C5-Si6 38°; N4-C5-Si6-C7 156°; C5-Si6-C9-N10 147°; Si6-C9-N10-N11 -169°,3.58
4,C1-C2-N4-C5 179°; C2-N4-C5-Si6 -80°; N4-C5-Si6-C7 -49°; C5-Si6-C9-N10 71°; Si6-C9-N10-N11 83°,3.89

**CC(=O)N[C@]12C[C@H](C(N)=O)[C@H]1CSC[C@H]2C**

conformer,shape,ΔE (kcal/mol)
1,C1-C2-N4-C5 180°; C2-N4-C5-C6 49°; C6-C7-C8-N9 -51°; C7-C8-N9-H24 -180°; hydrogen bond N9-H···O3 1.93 Å,0.00
2,C1-C2-N4-C5 -177°; C2-N4-C5-C6 157°; C6-C7-C8-N9 164°; C7-C8-N9-H24 176°,0.51
3,C1-C2-N4-C5 -166°; C2-N4-C5-C6 159°; C6-C7-C8-N9 160°; C7-C8-N9-H24 -8°,0.61
4,C1-C2-N4-C5 -169°; C2-N4-C5-C6 159°; C6-C7-C8-N9 162°; C7-C8-N9-H24 178°; hydrogen bond N4-H···O10 2.22 Å,2.26
5,C1-C2-N4-C5 171°; C2-N4-C5-C6 -59°; C6-C7-C8-N9 117°; C7-C8-N9-H24 -2°,3.33

**CC(=O)N[C@]12C[C@H](C(N)=O)[C@H]1CSC[C@@H]2C**

conformer,shape,ΔE (kcal/mol)
1,C1-C2-N4-C5 -175°; C2-N4-C5-C6 154°; C6-C7-C8-N9 155°; C7-C8-N9-H24 -7°,0.00
2,C1-C2-N4-C5 -178°; C2-N4-C5-C6 156°; C6-C7-C8-N9 157°; C7-C8-N9-H24 178°,0.03
3,C1-C2-N4-C5 176°; C2-N4-C5-C6 -40°; C6-C7-C8-N9 44°; C7-C8-N9-H24 -176°,1.48
4,C1-C2-N4-C5 174°; C2-N4-C5-C6 -38°; C6-C7-C8-N9 102°; C7-C8-N9-H24 -2°,1.77
5,C1-C2-N4-C5 177°; C2-N4-C5-C6 -38°; C6-C7-C8-N9 57°; C7-C8-N9-H24 -174°,2.01

**CC(=O)N[C@]12C[C@H](C(N)=O)[C@@H]1CSC[C@@H]2C**

conformer,shape,ΔE (kcal/mol)
1,C1-C2-N4-C5 174°; C2-N4-C5-C6 -50°; C6-C7-C8-N9 47°; C7-C8-N9-H24 -180°; N4 on C5 axial; C6 on C5 equatorial; C7 on C11 equatorial; C16 on C15 equatorial,0.00
2,C1-C2-N4-C5 -170°; C2-N4-C5-C6 -47°; C6-C7-C8-N9 28°; C7-C8-N9-H24 -176°,1.91
3,C1-C2-N4-C5 -168°; C2-N4-C5-C6 -48°; C6-C7-C8-N9 29°; C7-C8-N9-H24 -176°,1.95

**CC(=O)N[C@]12C[C@H](F)C[C@H]1CN[C@H]2F**

conformer,shape,ΔE (kcal/mol)
1,C1-C2-N4-C5 -177°; C2-N4-C5-C6 -63°,0.00
2,C1-C2-N4-C5 -173°; C2-N4-C5-C6 171°,0.77
3,C1-C2-N4-C5 -169°; C2-N4-C5-C6 175°,1.84
4,C1-C2-N4-C5 173°; C2-N4-C5-C6 -58°,2.63
5,C1-C2-N4-C5 179°; C2-N4-C5-C6 175°,3.00

**CC(=O)N[C@]12C[C@H](F)C[C@@H]1CN[C@H]2F**

conformer,shape,ΔE (kcal/mol)
1,C1-C2-N4-C5 -178°; C2-N4-C5-C6 -69°,0.00
2,C1-C2-N4-C5 -176°; C2-N4-C5-C6 -70°,0.05
3,C1-C2-N4-C5 -8°; C2-N4-C5-C6 -68°,4.05
4,C1-C2-N4-C5 16°; C2-N4-C5-C6 -72°,4.22
5,C1-C2-N4-C5 177°; C2-N4-C5-C6 26°,5.07